Distorted molecules: computed positions (Å) and forces (eV/Å, ±0.009); atoms in the order of the SMILES, hydrogens last

## FC(F)(F)O/C=C/C=C/C=C/S

Energy above the relaxed shape: 0.174 eV

atom	x (Å)	y (Å)	z (Å)	Fx (eV/Å)	Fy (eV/Å)	Fz (eV/Å)
F1	-1.551	3.710	2.484	0.256	0.023	0.078
C2	-2.549	2.944	2.060	0.536	-0.812	-0.189
F3	-3.005	3.488	0.947	-0.109	0.125	-0.592
F4	-3.502	2.962	2.947	-0.399	-0.123	0.518
O5	-2.162	1.641	1.883	-0.865	0.736	0.670
C6	-1.192	1.401	0.951	0.023	3.248	-0.484
C7	-0.788	0.185	0.741	1.099	-2.130	-1.062
C8	0.256	-0.128	-0.233	-0.172	-0.069	0.197
C9	0.699	-1.378	-0.499	-1.161	-0.874	1.218
C10	1.716	-1.694	-1.443	0.703	0.575	-0.501
C11	2.177	-2.929	-1.684	-0.691	-0.429	0.595
S12	3.410	-3.396	-2.796	0.254	-0.445	-0.151
H13	-0.824	2.325	0.425	-0.221	-1.251	0.552
H14	-1.265	-0.640	1.249	0.019	-0.002	0.202
H15	0.699	0.710	-0.760	0.012	-0.012	-0.027
H16	0.245	-2.248	0.060	0.463	1.040	-0.617
H17	2.170	-0.849	-1.963	-0.087	-0.138	-0.006
H18	1.727	-3.769	-1.138	0.298	0.264	-0.320
H19	3.714	-2.177	-3.225	0.044	0.274	-0.083

## CN(C)/C=C\CC(N)=O

Energy above the relaxed shape: 0.987 eV

atom	x (Å)	y (Å)	z (Å)	Fx (eV/Å)	Fy (eV/Å)	Fz (eV/Å)
C1	0.507	2.446	-1.250	0.013	-0.014	-0.018
N2	0.400	1.183	-0.540	-0.017	0.003	-0.002
C3	1.048	0.090	-1.237	0.001	0.025	-0.008
C4	-0.811	0.975	0.096	0.068	-0.016	-0.056
C5	-1.446	-0.150	0.481	-0.235	-0.176	0.071
C6	-1.064	-1.593	0.314	-2.930	-1.999	0.509
C7	-0.011	-2.151	1.265	-0.330	-0.252	0.068
N8	0.536	-1.263	2.130	-0.034	0.072	-0.037
O9	0.319	-3.322	1.225	0.084	0.016	-0.017
H10	-0.013	2.425	-2.215	0.000	-0.003	-0.001
H11	1.557	2.670	-1.430	-0.002	0.001	0.004
H12	0.084	3.244	-0.646	-0.008	0.014	0.017
H13	2.016	0.438	-1.593	0.000	-0.010	0.006
H14	1.222	-0.746	-0.567	0.000	-0.012	0.018
H15	0.468	-0.253	-2.100	-0.010	-0.011	-0.013
H16	-1.289	1.909	0.364	-0.011	-0.003	0.014
H17	-2.356	0.032	1.036	0.027	0.012	0.007
H18	-2.206	-2.408	0.500	3.632	2.527	-0.602
H19	-0.703	-1.823	-0.687	-0.255	-0.162	0.039
H20	1.234	-1.587	2.773	0.003	-0.014	-0.014
H21	0.244	-0.304	2.127	0.006	-0.001	0.014